**Computed reaction enthalpies from bond strengths (isolated molecules, 298.15 K, bond dissociation enthalpies in kcal/mol, ±0.5 kcal/mol)**

N#CCCC(=O)S + Br -> O=C(S)CBr + CC#N: ΔH 6.5 kcal/mol
  broken: C-C in N#CCCC(=O)S 77.7, Br-H in Br 87.2
  formed: C-Br in O=C(S)CBr 62.1, C-H in CC#N 96.3

CC(=S)CCl + Cl -> ClCl + CC(C)=S: ΔH 25.7 kcal/mol
  broken: Cl-C in CC(=S)CCl 64.8, Cl-H in Cl 103.0
  formed: Cl-Cl in ClCl 57.8, C-H in CC(C)=S 84.3

C#CCCC(=N)OC + F -> CF + C#CCCC(=N)O: ΔH 3.4 kcal/mol
  broken: C-O in C#CCCC(=N)OC 78.2, F-H in F 136.3
  formed: C-F in CF 110.3, O-H in C#CCCC(=N)O 100.8